**Bonds broken and formed (calculated, isolated molecules, 298.15 K, bond dissociation enthalpies in kcal/mol, ±0.6 kcal/mol)**

CS(=O)(=O)CCCCCC=O + ClCl → CS(=O)(=O)CCCl + O=CCCCCl
Broken: C-C in CS(=O)(=O)CCCCCC=O 88.7, Cl-Cl in ClCl 57.8
Formed: C-Cl in CS(=O)(=O)CCCl 82.3, C-Cl in O=CCCCCl 85.7
ΔH = 146.5 - 168.0 = -21.5 kcal/mol

CSCCCCCC(C)=O + OO → CSCCCO + CC(=O)CCO
Broken: C-C in CSCCCCCC(C)=O 89.2, O-O in OO 50.1
Formed: C-O in CSCCCO 95.6, C-O in CC(=O)CCO 96.3
ΔH = 139.3 - 191.9 = -52.6 kcal/mol